Bond strengths (computed, isolated molecules, 298.15 K, machine-learned potential, ±2 kJ/mol)

CN(C)C1CCC(=O)C(C(F)(F)F)C1:

| bond | radicals formed | bond dissociation enthalpy (kJ/mol) |
| --- | --- | --- |
| C-N | [CH3] + C[N]C1CCC(=O)C(C(F)(F)F)C1 | 323 |
| C-N | C[N]C + O=C1CC[CH]CC1C(F)(F)F | 325 |
| C-C | CN(C)C1C[CH]C(=O)CC1 + F[C](F)F | 371 |
| C-F | CN(C)C1CCC(=O)C([C](F)F)C1 + [F] | 529 |
| C-H | [CH2]N(C)C1CCC(=O)C(C(F)(F)F)C1 + [H] | 384 |
| C-H | CN(C)[C]1CCC(=O)C(C(F)(F)F)C1 + [H] | 383 |
| C-H | CN(C)C1[CH]CC(=O)C(C(F)(F)F)C1 + [H] | 413 |
| C-H | CN(C)C1C[CH]C(=O)C(C(F)(F)F)C1 + [H] | 380 |
| C-H | CN(C)C1CCC(=O)[C](C(F)(F)F)C1 + [H] | 392 |
| C-H | CN(C)C1[CH]C(C(F)(F)F)C(=O)CC1 + [H] | 408 |

CN(C)C1CCC(=O)C(C2CC2)C1:

| bond | radicals formed | bond dissociation enthalpy (kJ/mol) |
| --- | --- | --- |
| C-N | [CH3] + C[N]C1CCC(=O)C(C2CC2)C1 | 324 |
| C-N | C[N]C + O=C1CC[CH]CC1C1CC1 | 328 |
| C-C | CN(C)C1C[CH]C(=O)CC1 + [CH]1CC1 | 380 |
| C-H | [CH2]N(C)C1CCC(=O)C(C2CC2)C1 + [H] | 391 |
| C-H | CN(C)[C]1CCC(=O)C(C2CC2)C1 + [H] | 388 |
| C-H | CN(C)C1[CH]CC(=O)C(C2CC2)C1 + [H] | 411 |
| C-H | CN(C)C1C[CH]C(=O)C(C2CC2)C1 + [H] | 388 |
| C-H | CN(C)C1CCC(=O)[C](C2CC2)C1 + [H] | 360 |
| C-H | CN(C)C1CCC(=O)C([C]2CC2)C1 + [H] | 445 |
| C-H | CN(C)C1CCC(=O)C(C2[CH]C2)C1 + [H] | 455 |
| C-H | CN(C)C1[CH]C(C2CC2)C(=O)CC1 + [H] | 413 |

CN(C)C1CCC(=O)C(C=O)C1:

| bond | radicals formed | bond dissociation enthalpy (kJ/mol) |
| --- | --- | --- |
| C-N | [CH3] + C[N]C1CCC(=O)C(C=O)C1 | 325 |
| C-N | C[N]C + O=CC1C[CH]CCC1=O | 331 |
| C-C | CN(C)C1C[CH]C(=O)CC1 + [CH]=O | 314 |
| C-H | [CH2]N(C)C1CCC(=O)C(C=O)C1 + [H] | 389 |
| C-H | CN(C)[C]1CCC(=O)C(C=O)C1 + [H] | 390 |
| C-H | CN(C)C1[CH]CC(=O)C(C=O)C1 + [H] | 413 |
| C-H | CN(C)C1C[CH]C(=O)C(C=O)C1 + [H] | 381 |
| C-H | CN(C)C1CCC(=O)[C](C=O)C1 + [H] | 355 |
| C-H | CN(C)C1CCC(=O)C([C]=O)C1 + [H] | 381 |
| C-H | CN(C)C1[CH]C(C=O)C(=O)CC1 + [H] | 413 |